Calculated geometry (isolated molecules, Å, at the energy minimum)

25
C10H10O4S
H 2.096 0.272 -2.093
C 1.061 0.210 -1.774
H 3.276 -1.935 2.026
C -0.248 -1.567 -1.158
S -1.957 1.457 1.038
H -2.581 -0.601 -1.849
C -2.595 0.126 -1.050
C -1.600 0.229 -0.117
C 3.405 -0.862 2.161
H 3.535 -0.634 3.212
C 2.192 -0.155 1.644
C 0.912 0.303 -0.268
O 1.400 0.469 2.301
H -4.531 1.123 -1.452
H 0.462 0.974 -2.270
H -4.074 2.604 0.668
C -0.325 -0.558 -0.017
O 0.557 -1.083 -2.135
O 2.073 -0.313 0.305
H 4.282 -0.561 1.593
C -3.439 1.833 0.267
O -0.799 -2.623 -1.241
C -3.654 1.050 -0.829
H 0.814 1.320 0.101
H -0.265 -1.076 0.938

Structure: CC(=O)O[C@H]1COC(=O)[C@@H]1c1cccs1

24
C8H13BrO2
H 2.771 -2.093 -1.423
H 0.279 -1.124 1.043
C 0.240 -0.595 0.077
H -1.754 0.574 -1.539
C -0.288 -1.651 -0.884
H 2.361 -0.160 0.473
C -0.635 0.650 0.320
H 2.170 -2.561 0.190
C 1.711 -0.518 -0.317
C 0.185 1.671 1.108
H -2.468 1.067 1.383
C 1.970 -1.965 -0.704
H 1.025 2.048 0.525
H -2.419 -0.544 0.658
H 0.571 1.236 2.033
Br 2.099 0.622 -1.854
C -1.828 0.210 1.175
O 0.753 -2.419 -1.304
H -0.382 1.688 -1.587
H -0.444 2.520 1.377
H -1.833 2.115 -0.685
O -1.411 -1.860 -1.235
C -1.175 1.290 -0.960
H -1.495 -0.201 2.130

Structure: CC(C)(C)[C@H]1C(=O)OC[C@H]1Br